**Computed bond dissociation enthalpies of C=CC(CC=O)C(=O)O (isolated molecules, 298.15 K, from a machine-learned potential, ±0.02 eV)**

bond  radicals formed                             bond dissociation enthalpy (eV)
C-H   [CH]=CC(CC=O)C(=O)O + hydrogen atom, [H]    4.842
O-H   C=CC(CC=O)C([O])=O + hydrogen atom, [H]     4.799
C-O   C=CC([C]=O)CC=O + hydroxyl radical, [OH]    4.778
C-H   C=[C]C(CC=O)C(=O)O + hydrogen atom, [H]     4.741
C-C   vinyl radical, [CH]=C + O=CC[CH]C(=O)O      4.076
C-H   C=CC([CH]C=O)C(=O)O + hydrogen atom, [H]    4.026
C-H   C=CC(C[C]=O)C(=O)O + hydrogen atom, [H]     3.907
C-C   [CH2]C(C=C)C(=O)O + formyl radical, [CH]=O  3.699
C-H   C=C[C](CC=O)C(=O)O + hydrogen atom, [H]     3.525
C-C   C=C[CH]CC=O + O=[C]O                        3.358
C-C   C=C[CH]C(=O)O + [CH2]C=O                    2.777